Geometry and vibrations (computed, isolated molecules, Å, at the energy minimum)

**C[Si](C)(C)/C=C\C=N\c1ccco1, C10H15NOSi**

Frequencies (harmonic, cm-1): 29, 40, 47, 90, 126, 139, 156, 167, 173, 181, 187, 218, 219, 242, 337, 345, 443, 448, 572, 605, 629, 673, 679, 689, 702, 708, 732, 745, 769, 788, 788, 825, 866, 866, 878, 882, 894, 943, 981, 1024, 1028, 1090, 1109, 1183, 1228, 1251, 1268, 1290, 1291, 1298, 1356, 1401, 1418, 1457, 1460, 1460, 1470, 1471, 1477, 1529, 1590, 1623, 1646, 3027, 3027, 3028, 3098, 3108, 3110, 3111, 3112, 3113, 3116, 3117, 3160, 3263, 3277, 3290
Zero-point energy: 141.8 kcal/mol
Entropy at 298.15 K (vibrations below 60 cm^-1 counted as 60): 521.0 J/(mol K)
Rotational constants (GHz): 1.630, 0.296, 0.272

28
C10H15NOSi
C 3.4912 -0.0299 -2.2586
Si 1.8713 0.1043 -1.3410
C 1.6811 1.8303 -0.6496
C 0.4643 -0.2695 -2.5133
C 1.9424 -1.1630 0.0419
C 1.0088 -1.4453 0.9733
C -0.2725 -0.7747 1.0564
N -1.1141 -1.1023 1.9744
C -2.3209 -0.4609 2.0409
C -3.3454 -0.6481 2.9201
C -4.3692 0.2751 2.5505
C -3.8938 0.9540 1.4772
O -2.6462 0.5254 1.1456
H 4.3374 0.1642 -1.5980
H 3.6190 -1.0281 -2.6803
H 3.5372 0.6868 -3.0795
H 2.4794 2.0589 0.0571
H 0.7309 1.9592 -0.1303
H 1.7230 2.5673 -1.4537
H 0.4893 0.4137 -3.3642
H 0.5376 -1.2872 -2.8982
H -0.5087 -0.1655 -2.0321
H 2.8560 -1.7499 0.1046
H 1.1727 -2.2077 1.7270
H -0.4987 0.0040 0.3284
H -3.3452 -1.3630 3.7225
H -5.3280 0.4157 3.0160
H -4.2990 1.7363 0.8628

**C=C[C@H](C=O)N/C=C\OC, C7H11NO2**

Frequencies (harmonic, cm-1): 29, 50, 57, 80, 119, 127, 179, 217, 259, 343, 356, 391, 481, 544, 658, 677, 704, 716, 746, 851, 887, 952, 956, 991, 1021, 1052, 1141, 1159, 1168, 1185, 1211, 1239, 1283, 1299, 1311, 1332, 1398, 1408, 1456, 1469, 1503, 1505, 1515, 1687, 1738, 1782, 2924, 2956, 3015, 3080, 3145, 3152, 3167, 3186, 3216, 3240, 3564
Zero-point energy: 108.5 kcal/mol
Entropy at 298.15 K (vibrations below 60 cm^-1 counted as 60): 451.8 J/(mol K)
Rotational constants (GHz): 2.186, 0.658, 0.522

21
C7H11NO2
C -1.6899 -1.3402 2.7885
C -1.4720 -1.4340 1.4784
C -1.4593 -0.2547 0.5470
C -2.7040 -0.2735 -0.3184
O -2.6884 -0.1460 -1.5161
N -0.2912 -0.2495 -0.2926
C 0.9136 0.1384 0.2890
C 1.8853 0.7733 -0.3717
O 1.6854 1.1729 -1.6658
C 2.8839 1.2988 -2.4063
H -1.7094 -2.2164 3.4196
H -1.8503 -0.3803 3.2619
H -1.2906 -2.3947 1.0104
H -1.5597 0.6589 1.1578
H -3.6482 -0.3970 0.2383
H -0.4630 0.1548 -1.2027
H 1.0637 -0.1391 1.3217
H 2.8353 1.0166 0.0841
H 2.6115 1.6736 -3.3877
H 3.5654 2.0050 -1.9262
H 3.3816 0.3330 -2.5092

**COC[C@H](O)C(=O)CCc1ccccc1, C12H16O3**

Frequencies (harmonic, cm-1): 12, 40, 50, 76, 88, 122, 144, 175, 198, 234, 249, 286, 341, 362, 378, 412, 434, 462, 497, 501, 564, 623, 629, 672, 713, 767, 781, 812, 863, 911, 943, 970, 990, 1004, 1006, 1016, 1019, 1049, 1050, 1077, 1099, 1122, 1163, 1172, 1173, 1186, 1197, 1200, 1223, 1235, 1239, 1248, 1304, 1328, 1333, 1361, 1368, 1399, 1419, 1455, 1473, 1483, 1487, 1495, 1500, 1511, 1528, 1533, 1631, 1653, 1756, 2988, 3004, 3019, 3038, 3045, 3060, 3066, 3109, 3125, 3139, 3166, 3179, 3186, 3195, 3206, 3699
Zero-point energy: 164.4 kcal/mol
Entropy at 298.15 K (vibrations below 60 cm^-1 counted as 60): 511.6 J/(mol K)
Rotational constants (GHz): 0.786, 0.495, 0.409

31
C12H16O3
C -0.9177 1.6470 2.1561
O -0.1750 1.9277 0.9890
C -0.9687 1.7873 -0.1655
C -0.1422 2.1349 -1.4045
O -1.0180 2.4283 -2.4575
C 0.7755 0.9922 -1.8037
O 0.5760 0.4240 -2.8593
C 1.9082 0.6013 -0.8884
C 2.0432 -0.9201 -0.7741
C 0.8572 -1.5244 -0.0703
C 0.7992 -1.5418 1.3239
C -0.3107 -2.0543 1.9852
C -1.3867 -2.5531 1.2573
C -1.3408 -2.5393 -0.1322
C -0.2256 -2.0293 -0.7907
H -1.3158 0.6293 2.1296
H -0.2419 1.7468 3.0008
H -1.7457 2.3528 2.2693
H -1.3650 0.7668 -0.2430
H -1.8139 2.4819 -0.1436
H 0.4751 3.0069 -1.1608
H -0.8286 1.7695 -3.1409
H 2.8157 1.0268 -1.3264
H 1.7621 1.0563 0.0891
H 2.9543 -1.1490 -0.2209
H 2.1432 -1.3449 -1.7720
H 1.6330 -1.1522 1.8948
H -0.3350 -2.0668 3.0662
H -2.2492 -2.9557 1.7694
H -2.1699 -2.9304 -0.7051
H -0.1925 -2.0185 -1.8720

**CO[C@H](O)[C@@H]1C[C@](CN)(N(C)C)C[C@]1(N)OC(=O)c1cnno1, C13H23N5O5**

Frequencies (harmonic, cm-1): 5, 36, 45, 50, 59, 73, 83, 98, 114, 127, 146, 162, 181, 193, 204, 210, 228, 237, 250, 263, 273, 285, 299, 311, 322, 343, 368, 388, 403, 440, 462, 468, 491, 504, 532, 544, 581, 592, 624, 632, 656, 688, 689, 740, 782, 788, 820, 838, 846, 855, 860, 877, 929, 961, 970, 981, 1018, 1033, 1036, 1043, 1049, 1069, 1071, 1095, 1104, 1119, 1123, 1137, 1149, 1180, 1187, 1189, 1197, 1208, 1218, 1224, 1226, 1263, 1278, 1296, 1301, 1319, 1330, 1342, 1353, 1366, 1372, 1384, 1399, 1419, 1421, 1436, 1449, 1450, 1471, 1481, 1483, 1489, 1492, 1500, 1503, 1512, 1516, 1522, 1531, 1621, 1659, 1667, 1762, 2957, 2963, 3010, 3020, 3051, 3065, 3075, 3076, 3080, 3084, 3086, 3095, 3136, 3141, 3148, 3151, 3174, 3308, 3518, 3519, 3599, 3613, 3796
Zero-point energy: 241.1 kcal/mol
Entropy at 298.15 K (vibrations below 60 cm^-1 counted as 60): 676.3 J/(mol K)
Rotational constants (GHz): 0.306, 0.219, 0.173

46
C13H23N5O5
C -1.2588 1.7327 -4.1550
O -0.5234 1.8942 -2.9533
C -1.2587 1.5444 -1.8196
O -2.3142 2.4565 -1.5869
C -0.2832 1.4878 -0.6629
C 0.8440 0.4753 -0.8596
C 1.3905 0.1447 0.5562
C 2.7822 0.7673 0.7520
N 2.7789 2.2006 0.4485
N 1.4012 -1.3227 0.7629
C 1.8614 -1.7547 2.0764
C 2.1624 -2.0582 -0.2380
C 0.3605 0.7900 1.5090
C -0.8819 1.0585 0.6731
N -1.7933 1.9660 1.2573
O -1.5100 -0.2587 0.3273
C -1.9193 -1.0394 1.3042
O -1.9953 -0.7694 2.4806
C -2.3159 -2.3763 0.8030
C -2.8138 -3.4459 1.4687
N -2.9901 -4.4403 0.5379
N -2.6397 -4.0385 -0.6012
O -2.1898 -2.6941 -0.4851
H -1.5791 0.6943 -4.2714
H -2.1348 2.3804 -4.1726
H -0.5915 1.9978 -4.9690
H -1.7528 0.5806 -1.9662
H -1.9121 3.3222 -1.4620
H 0.1407 2.4842 -0.5148
H 1.6144 0.8641 -1.5199
H 0.4191 -0.4250 -1.3009
H 3.1397 0.5505 1.7634
H 3.4711 0.2877 0.0560
H 2.4818 2.7396 1.2502
H 3.7141 2.5128 0.2292
H 1.6300 -2.8137 2.1894
H 2.9448 -1.6373 2.2171
H 1.3533 -1.2182 2.8728
H 3.2488 -1.9212 -0.1396
H 1.9550 -3.1211 -0.1182
H 1.8713 -1.7718 -1.2439
H 0.1401 0.1961 2.3878
H 0.7026 1.7673 1.8477
H -2.1454 1.6111 2.1352
H -2.5566 2.1687 0.6263
H -3.0482 -3.5690 2.5079

**CO[C@H](O)[C@@H]1C[C@](CN)(N(C)C)C[C@@]1(N)OC(=O)c1cnno1, C13H23N5O5**

Frequencies (harmonic, cm-1): 23, 42, 44, 52, 71, 77, 89, 104, 117, 127, 146, 160, 190, 199, 211, 218, 239, 246, 261, 275, 280, 290, 298, 317, 320, 340, 365, 392, 399, 426, 456, 466, 477, 495, 524, 533, 588, 601, 624, 635, 657, 680, 688, 775, 787, 809, 820, 836, 856, 858, 861, 876, 936, 948, 980, 981, 1010, 1024, 1035, 1048, 1071, 1078, 1081, 1099, 1103, 1117, 1120, 1129, 1160, 1174, 1186, 1188, 1196, 1203, 1214, 1225, 1250, 1262, 1288, 1297, 1315, 1322, 1330, 1352, 1360, 1368, 1374, 1380, 1398, 1422, 1427, 1433, 1447, 1462, 1462, 1474, 1480, 1491, 1497, 1498, 1504, 1510, 1518, 1523, 1530, 1620, 1665, 1671, 1768, 2953, 2958, 3003, 3017, 3026, 3051, 3074, 3077, 3080, 3084, 3090, 3098, 3110, 3129, 3140, 3152, 3153, 3309, 3505, 3520, 3588, 3617, 3798
Zero-point energy: 241.3 kcal/mol
Entropy at 298.15 K (vibrations below 60 cm^-1 counted as 60): 672.2 J/(mol K)
Rotational constants (GHz): 0.344, 0.173, 0.136

46
C13H23N5O5
C -4.0386 2.3969 -0.2964
O -2.7550 1.9966 0.1520
C -2.3828 0.7384 -0.3337
O -3.2072 -0.2900 0.1617
C -0.9243 0.5609 0.0339
C 0.0147 1.4106 -0.8158
C 1.4237 0.8078 -0.6324
C 2.2095 1.5495 0.4626
N 1.4702 1.6166 1.7232
N 2.1443 0.8254 -1.9200
C 2.2057 2.1272 -2.5657
C 3.4889 0.2747 -1.8524
C 1.1536 -0.6556 -0.1994
C -0.3640 -0.8438 -0.1643
N -0.8599 -1.4544 -1.3407
O -0.7737 -1.5844 1.0750
C -0.3434 -2.8237 1.2094
O 0.3983 -3.4232 0.4681
C -0.8850 -3.4626 2.4322
C -0.6599 -4.6942 2.9486
N -1.4086 -4.7809 4.0975
N -2.0437 -3.7133 4.2872
O -1.7376 -2.8135 3.2259
H -4.2180 3.3882 0.1075
H -4.0685 2.4393 -1.3885
H -4.8086 1.7117 0.0556
H -2.5251 0.7058 -1.4191
H -2.9455 -0.4761 1.0692
H -0.8084 0.8030 1.0905
H -0.2705 1.2907 -1.8622
H -0.0421 2.4692 -0.5638
H 2.4944 2.5367 0.0833
H 3.1306 0.9989 0.6578
H 2.0899 1.8873 2.4743
H 0.7525 2.3285 1.6772
H 2.8574 2.8453 -2.0473
H 1.2155 2.5649 -2.6549
H 2.6032 1.9923 -3.5712
H 3.4908 -0.6818 -1.3349
H 3.8494 0.1096 -2.8671
H 4.2061 0.9391 -1.3496
H 1.5520 -0.8300 0.7984
H 1.6013 -1.3645 -0.8888
H -1.8584 -1.6058 -1.2836
H -0.3846 -2.3241 -1.5329
H -0.0387 -5.4932 2.5938